Bond dissociation enthalpy by substituent (calculated, gas phase, 298.15 K, ±0.03 eV):

substituent: molecule, product, bond dissociation enthalpy (eV)
- phenoxy: CC(COc1ccccc1)OC(=O)CBr, C[CH]COc1ccccc1 + [O]C(=O)CBr, 3.973
- carboxy: CC(CC(=O)O)OC(=O)CBr, C[CH]CC(=O)O + [O]C(=O)CBr, 3.963
- vinyl: C=CCC(C)OC(=O)CBr, C=CC[CH]C + [O]C(=O)CBr, 4.002
- 2-hydroxyethyl: CC(CCCO)OC(=O)CBr, C[CH]CCCO + [O]C(=O)CBr, 4.037
- 2-oxopropyl: CC(=O)CCC(C)OC(=O)CBr, C[CH]CCC(C)=O + [O]C(=O)CBr, 4.067
- benzyl: CC(CCc1ccccc1)OC(=O)CBr, C[CH]CCc1ccccc1 + [O]C(=O)CBr, 4.064
- isopropenyl: C=C(C)CC(C)OC(=O)CBr, C=C(C)C[CH]C + [O]C(=O)CBr, 3.990
- aminomethyl: CC(CCN)OC(=O)CBr, C[CH]CCN + [O]C(=O)CBr, 3.982